## Isomers of C11H14N2O2 (calculated, gas phase, 298.15 K, machine-learned potential, ±0.2 kcal/mol)

isomer,ΔH relative to the lowest isomer listed (kcal/mol)
CC(=O)NC/C(Cc1ccccc1)=N\O,0.7
CC(=O)NC/C(Cc1ccccc1)=N/O,0.0